Reaction enthalpies from bond strengths, computed (gas phase, 298.15 K, bond dissociation enthalpies in kJ/mol, from a machine-learned potential, ±2 kJ/mol)

C=CC(OC(=O)Cc1ccc(N)cc1)C(N)=O + chlorine (ClCl) -> C=CC(Cl)(OC(=O)Cc1ccc(N)cc1)C(N)=O + hydrogen chloride (Cl): ΔH -105 kJ/mol
  broken: C-H in C=CC(OC(=O)Cc1ccc(N)cc1)C(N)=O 345, Cl-Cl in chlorine (ClCl) 242
  formed: C-Cl in C=CC(Cl)(OC(=O)Cc1ccc(N)cc1)C(N)=O 261, H-Cl in hydrogen chloride (Cl) 431

O=Cn1cccc1 + chloromethane (CCl) -> acetaldehyde (CC=O) + Cln1cccc1: ΔH 150 kJ/mol
  broken: C-N in O=Cn1cccc1 355, C-Cl in chloromethane (CCl) 350
  formed: C-C in acetaldehyde (CC=O) 353, N-Cl in Cln1cccc1 202

NC(=O)C=CS + hydrogen ([H][H]) -> ammonia (N) + O=CC=CS: ΔH 23 kJ/mol
  broken: N-C in NC(=O)C=CS 417, H-H in hydrogen ([H][H]) 435
  formed: N-H in ammonia (N) 449, C-H in O=CC=CS 380

CCCC=CNC(C)=O + chlorine (ClCl) -> hydrogen chloride (Cl) + CC(=O)NC=CCC(C)Cl: ΔH -136 kJ/mol
  broken: H-C in CCCC=CNC(C)=O 415, Cl-Cl in chlorine (ClCl) 242
  formed: H-Cl in hydrogen chloride (Cl) 431, C-Cl in CC(=O)NC=CCC(C)Cl 362